## Calculated bond lengths and angles of CS(=O)(=O)c1cnccc1Br (gas phase, atoms numbered as in the SMILES, hydrogens last)

bond: length (Å)
C1-S2: 1.764
S2=O3: 1.429
S2=O4: 1.432
S2-C5: 1.778
C5:C6: 1.397
C6:N7: 1.332
N7:C8: 1.334
C8:C9: 1.389
C9:C10: 1.387
C10-Br11: 1.880
C10:C5: 1.394

angle: value (degrees)
C1-S2-O3: 108.8
C1-S2-O4: 107.6
C1-S2-C5: 103.8
O3-S2-O4: 120.3
O3-S2-C5: 108.7
O4-S2-C5: 106.4
S2-C5-C6: 117.0
S2-C5-C10: 125.0
C6-C5-C10: 118.0
C5-C6-N7: 124.0
C6-N7-C8: 116.8
N7-C8-C9: 124.1
C8-C9-C10: 118.5
C9-C10-Br11: 117.9